Conformers of CN(C)CC(=O)NCB(O)O, calculated (isolated molecules, atoms numbered as in the SMILES, hydrogens last, ±0.4 kJ/mol):

| conformer | shape | relative energy (kJ/mol) |
| --- | --- | --- |
| 1 | C1-N2-C4-C5 163°; N2-C4-C5-O6 153°; C4-C5-N7-C8 172°; C5-N7-C8-B9 65°; N7-C8-B9-O10 24° | 0.0 |
| 2 | C1-N2-C4-C5 161°; N2-C4-C5-O6 157°; C4-C5-N7-C8 -178°; C5-N7-C8-B9 37°; N7-C8-B9-O10 60° | 1.3 |
| 3 | C1-N2-C4-C5 -77°; N2-C4-C5-O6 159°; C4-C5-N7-C8 180°; C5-N7-C8-B9 -167°; N7-C8-B9-O10 2° | 13.5 |
| 4 | C1-N2-C4-C5 -173°; N2-C4-C5-O6 51°; C4-C5-N7-C8 -175°; C5-N7-C8-B9 -69°; N7-C8-B9-O10 51°; hydrogen bond O10-H···O6 1.82 Å | 20.5 |